**Calculated bond lengths and angles (gas phase, atoms numbered as in the SMILES, hydrogens last)**

**C[C@H]([C@H]1CC[C@H]([P@@](C)CC(F)F)O1)[N+](=O)[O-]**

bond: length (Å)
- C1-C2: 1.516
- C2-C3: 1.509
- C3-C4: 1.519
- C4-C5: 1.529
- C5-C6: 1.537
- C6-P7: 1.860
- P7-C8: 1.836
- P7-C9: 1.853
- C9-C10: 1.500
- C10-F11: 1.359
- C10-F12: 1.369
- C6-O13: 1.435
- C2-N14: 1.508
- N14=O15: 1.219
- N14-O16: 1.222
- O13-C3: 1.424

angle: value (degrees)
- C1-C2-C3: 113.1
- C1-C2-N14: 108.0
- C3-C2-N14: 108.3
- C2-C3-C4: 115.0
- C2-C3-O13: 107.4
- C4-C3-O13: 104.5
- C3-C4-C5: 101.1
- C4-C5-C6: 103.1
- C5-C6-P7: 115.3
- C5-C6-O13: 106.6
- P7-C6-O13: 112.9
- C6-P7-C8: 97.4
- C6-P7-C9: 101.9
- C8-P7-C9: 96.8

**C[C@H](C1CCC1)N(CC(F)(F)F)c1cc([N+](=O)[O-])[nH]c1C[C@H](O)Br**

bond: length (Å)
- C1-C2: 1.520
- C2-C3: 1.520
- C3-C4: 1.547
- C4-C5: 1.544
- C5-C6: 1.543
- C2-N7: 1.482
- N7-C8: 1.449
- C8-C9: 1.513
- C9-F10: 1.346
- C9-F11: 1.330
- C9-F12: 1.337
- N7-C13: 1.419
- C13:C14: 1.420
- C14:C15: 1.372
- C15-N16: 1.423
- N16=O17: 1.229
- N16-O18: 1.223
- C15:N19: 1.358
- N19:C20: 1.364
- C20-C21: 1.491
- C21-C22: 1.520
- C22-O23: 1.363
- C22-Br24: 2.016
- C6-C3: 1.549
- C20:C13: 1.391

angle: value (degrees)
- C1-C2-C3: 110.3
- C1-C2-N7: 110.1
- C3-C2-N7: 114.7
- C2-C3-C4: 117.7
- C2-C3-C6: 120.7
- C4-C3-C6: 87.8
- C3-C4-C5: 88.2
- C4-C5-C6: 88.2
- C5-C6-C3: 88.2
- C2-N7-C8: 113.5
- C2-N7-C13: 114.9
- C8-N7-C13: 113.7
- N7-C8-C9: 112.2
- C8-C9-F10: 112.5

**C[C@H](C1CCC1)N(CC(F)(F)F)c1cc([N+](=O)[O-])[nH]c1C[C@@H](O)Br**

bond: length (Å)
- C1-C2: 1.526
- C2-C3: 1.512
- C3-C4: 1.547
- C4-C5: 1.543
- C5-C6: 1.544
- C2-N7: 1.475
- N7-C8: 1.448
- C8-C9: 1.512
- C9-F10: 1.338
- C9-F11: 1.339
- C9-F12: 1.339
- N7-C13: 1.416
- C13:C14: 1.421
- C14:C15: 1.373
- C15-N16: 1.420
- N16=O17: 1.230
- N16-O18: 1.223
- C15:N19: 1.359
- N19:C20: 1.359
- C20-C21: 1.487
- C21-C22: 1.512
- C22-O23: 1.390
- C22-Br24: 1.977
- C6-C3: 1.545
- C20:C13: 1.390

angle: value (degrees)
- C1-C2-C3: 111.2
- C1-C2-N7: 114.2
- C3-C2-N7: 110.5
- C2-C3-C4: 117.4
- C2-C3-C6: 118.8
- C4-C3-C6: 88.2
- C3-C4-C5: 88.3
- C4-C5-C6: 88.4
- C5-C6-C3: 88.3
- C2-N7-C8: 114.3
- C2-N7-C13: 117.5
- C8-N7-C13: 114.4
- N7-C8-C9: 110.8
- C8-C9-F10: 112.1

**C[C@H]([C@H]1CC[C@H]2C[C@H]2[C@H]2OCC[C@@H]12)[C@@]12CCCC[C@H]1CCCCO2**

bond: length (Å)
- C1-C2: 1.529
- C2-C3: 1.560
- C3-C4: 1.530
- C4-C5: 1.525
- C5-C6: 1.510
- C6-C7: 1.504
- C7-C8: 1.509
- C8-C9: 1.509
- C9-O10: 1.430
- O10-C11: 1.428
- C11-C12: 1.539
- C12-C13: 1.536
- C2-C14: 1.551
- C14-C15: 1.543
- C15-C16: 1.530
- C16-C17: 1.524
- C17-C18: 1.525
- C18-C19: 1.530
- C19-C20: 1.533
- C20-C21: 1.528
- C21-C22: 1.524
- C22-C23: 1.546
- C23-O24: 1.416
- C13-C3: 1.531
- C19-C14: 1.545
- C8-C6: 1.505
- C13-C9: 1.532
- O24-C14: 1.436

angle: value (degrees)
- C1-C2-C3: 112.0
- C1-C2-C14: 115.7
- C3-C2-C14: 111.0
- C2-C3-C4: 113.0
- C2-C3-C13: 109.2
- C4-C3-C13: 115.8
- C3-C4-C5: 114.2
- C4-C5-C6: 117.8
- C5-C6-C7: 121.5
- C5-C6-C8: 125.5
- C7-C6-C8: 60.2
- C6-C7-C8: 59.9
- C7-C8-C9: 125.8
- C7-C8-C6: 59.9

**C[C@H]([C@H]1CC[C@@H]2C[C@@H]2[C@H]2OCC[C@H]12)[C@]12CCCC[C@H]1CCCCO2**

bond: length (Å)
- C1-C2: 1.531
- C2-C3: 1.553
- C3-C4: 1.538
- C4-C5: 1.533
- C5-C6: 1.510
- C6-C7: 1.503
- C7-C8: 1.505
- C8-C9: 1.498
- C9-O10: 1.429
- O10-C11: 1.426
- C11-C12: 1.521
- C12-C13: 1.530
- C2-C14: 1.561
- C14-C15: 1.535
- C15-C16: 1.524
- C16-C17: 1.524
- C17-C18: 1.524
- C18-C19: 1.540
- C19-C20: 1.540
- C20-C21: 1.524
- C21-C22: 1.519
- C22-C23: 1.517
- C23-O24: 1.420
- C13-C3: 1.537
- C19-C14: 1.551
- C8-C6: 1.501
- C13-C9: 1.533
- O24-C14: 1.436

angle: value (degrees)
- C1-C2-C3: 110.8
- C1-C2-C14: 112.5
- C3-C2-C14: 115.3
- C2-C3-C4: 112.0
- C2-C3-C13: 111.2
- C4-C3-C13: 112.5
- C3-C4-C5: 114.8
- C4-C5-C6: 111.8
- C5-C6-C7: 122.5
- C5-C6-C8: 119.1
- C7-C6-C8: 60.1
- C6-C7-C8: 59.9
- C7-C8-C9: 120.1
- C7-C8-C6: 60.0